Enthalpies of isomers (computed, gas phase, 298.15 K):

**C14H17Br2N3O (±0.3 kcal/mol)**

isomer	relative enthalpy (kcal/mol)
C=CN(C(=O)c1ccccc1C)[C@]1(Br)CN(C)N[C@@H]1Br	0.0
C=CN(C(=O)c1ccccc1C)[C@]1(Br)CN(C)N[C@H]1Br	5.9

**C11H8ClF3O (±0.7 kcal/mol)**

isomer	relative enthalpy (kcal/mol)
O=C(/C=C/c1ccc(Cl)cc1)CC(F)(F)F	0.0
O=C(/C=C/c1ccc(C(F)(F)F)cc1)CCl	2.7
O=C(/C=C/C(F)(F)F)Cc1ccc(Cl)cc1	5.0
O=C[C@H](/C=C/c1ccc(Cl)cc1)C(F)(F)F	8.7
O=C[C@H](Cl)/C=C/c1ccc(C(F)(F)F)cc1	9.1
O=C[C@H](/C=C/C(F)(F)F)c1ccc(Cl)cc1	10.4
FC(F)(F)O/C=C\C=C\c1ccc(Cl)cc1	12.0
FC(F)(F)OCC=C=Cc1ccc(Cl)cc1	27.9

**C14H23N3O2S (±0.9 kcal/mol)**

isomer	relative enthalpy (kcal/mol)
O=S(=O)(N[C@H]1CCCCc2[nH]cnc21)C1CCCCC1	0.0
NS(=O)(=O)[C@H]1CC[C@H]2C[C@@H](NCn3cccc3)CC[C@@H]21	13.8
NC(=O)[C@]12NCC[C@H]3SCC[C@]31CCNCC[C@@H]2C=O	17.7
O=C(OC1NCCN1)[C@H]1CC[C@H]2CN[C@H]3S[C@H]3[C@H]2CC1	22.1
C[C@](N)(CCCC1(S(N)(=O)=O)CCC1)c1ccccn1	24.1
CNc1cnc2c(c1S(C)(=O)=O)CCCN2C(C)(C)C	25.1
CS(=O)(=O)[C@H](N)[C@@]1(NCc2ccccc2)CCCNC1	25.8
CN(c1cccc(S(N)(=O)=O)c1)[C@H]1CCCCCCN1	31.0
O=S(=O)(CCCC[C@H]1C[C@@H]2CCCC[C@@H]21)c1nc[nH]n1	44.3

**C5H9BrFNO (±0.4 kcal/mol)**

isomer	relative enthalpy (kcal/mol)
NC(=O)CC[C@H](Br)CF	0.0
CC(=O)N[C@H](Br)CCF	2.0
CC(=O)NCC[C@H](F)Br	4.1
CC(=O)NC[C@H](Br)CF	4.4
CN(CCF)C(=O)CBr	16.2